## Electron affinities of radicals, calculated (isolated molecules, 298.15 K, machine-learned potential, ±1.9 kJ/mol)

radical               anion                  electron affinity (kJ/mol)
[CH2]C(=O)N=CCC(=O)O  [CH2-]C(=O)N=CCC(=O)O  274
CC(=O)N=CCC([O])=O    CC(=O)N=CCC(=O)[O-]    391
C[C](C=O)CCBr         C[C-](C=O)CCBr         191
C=CC(CF)CCC[O]        C=CC(CF)CCC[O-]        204
CC(C)(Cl)CC([O])=O    CC(C)(Cl)CC(=O)[O-]    364
[NH]Cc1ccoc1N         [NH-]Cc1ccoc1N         125
[NH]c1occc1CN         [NH-]c1occc1CN         133
CN(C)C=CCO[O]         CN(C)C=CCO[O-]         114